# Calculated bond dissociation enthalpies of CN=C(O)COC (isolated molecules, 298.15 K, ±0.4 kcal/mol)

| bond | radicals formed | bond dissociation enthalpy (kcal/mol) |
| --- | --- | --- |
| C-N | methyl radical ([CH3]) + COCC(=[N])O | 81.9 |
| C-O | CN=[C]COC + hydroxyl radical ([OH]) | 106.2 |
| C-C | CN=[C]O + [CH2]OC | 90.6 |
| C-O | [CH2]C(O)=NC + methoxy radical (C[O]) | 77.4 |
| C-O | CN=C(O)C[O] + methyl radical ([CH3]) | 83.3 |
| C-H | [CH2]N=C(O)COC + hydrogen atom ([H]) | 89.2 |
| O-H | CN=C([O])COC + hydrogen atom ([H]) | 96.2 |
| C-H | CN=C(O)[CH]OC + hydrogen atom ([H]) | 86.7 |
| C-H | [CH2]OCC(O)=NC + hydrogen atom ([H]) | 97.5 |